**Computed conformers (isolated molecules, atoms numbered as in the SMILES, hydrogens last, machine-learned potential, ±0.1 kcal/mol)**

O[C@H]1CCCC[C@@H]1O[C@]1(C(F)F)CCOCN1

conformer: shape | ΔE (kcal/mol)
1: H18-O1-C2-C3 -39°; C6-C7-O8-C9 112°; C7-O8-C9-C10 -172°; O8-C9-C10-F11 174°; O1 on C2 equatorial; O8 on C7 equatorial; O8 on C9 equatorial; C10 on C9 axial | 0.00
2: H18-O1-C2-C3 55°; C6-C7-O8-C9 127°; C7-O8-C9-C10 -54°; O8-C9-C10-F11 -161°; hydrogen bond N17-H···O1 2.19 Å | 0.91
3: H18-O1-C2-C3 -66°; C6-C7-O8-C9 115°; C7-O8-C9-C10 76°; O8-C9-C10-F11 175° | 1.82
4: H18-O1-C2-C3 -172°; C6-C7-O8-C9 68°; C7-O8-C9-C10 34°; O8-C9-C10-F11 63°; O1 on C2 equatorial; O8 on C7 equatorial; O8 on C9 equatorial; C10 on C9 axial | 1.84
5: H18-O1-C2-C3 -177°; C6-C7-O8-C9 107°; C7-O8-C9-C10 -171°; O8-C9-C10-F11 -65° | 2.58

O[C@H]1CCCC[C@@H]1O[C@@]1(C(F)F)CCOCN1

1: H18-O1-C2-C3 -169°; C6-C7-O8-C9 72°; C7-O8-C9-C10 147°; O8-C9-C10-F11 171°; O1 on C2 equatorial; O8 on C7 equatorial; O8 on C9 equatorial; C10 on C9 axial; hydrogen bond O1-H···O8 2.24 Å | 0.00
2: H18-O1-C2-C3 169°; C6-C7-O8-C9 120°; C7-O8-C9-C10 154°; O8-C9-C10-F11 -62°; O1 on C2 equatorial; O8 on C7 equatorial; O8 on C9 equatorial; C10 on C9 axial | 0.32
3: H18-O1-C2-C3 174°; C6-C7-O8-C9 107°; C7-O8-C9-C10 79°; O8-C9-C10-F11 179° | 0.88
4: H18-O1-C2-C3 174°; C6-C7-O8-C9 107°; C7-O8-C9-C10 81°; O8-C9-C10-F11 179° | 1.30
5: H18-O1-C2-C3 -165°; C6-C7-O8-C9 125°; C7-O8-C9-C10 -175°; O8-C9-C10-F11 59°; hydrogen bond O1-H···N17 2.09 Å | 1.43

O[C@H]1CCCC[C@H]2[C@H](CN3CCCNC3)CCC[C@@H]3CCCN[C@@]312

1: H25-O1-C2-C3 -121°; C7-C8-C9-N10 179°; C8-C9-N10-C11 161°; hydrogen bond O1-H···N23 1.84 Å | 0.00
2: H25-O1-C2-C3 -134°; C7-C8-C9-N10 142°; C8-C9-N10-C11 57°; hydrogen bond O1-H···N23 1.82 Å | 1.59
3: H25-O1-C2-C3 155°; C7-C8-C9-N10 163°; C8-C9-N10-C11 156° | 2.34
4: H25-O1-C2-C3 -135°; C7-C8-C9-N10 72°; C8-C9-N10-C11 74°; hydrogen bond O1-H···N23 1.81 Å | 3.70
5: H25-O1-C2-C3 -135°; C7-C8-C9-N10 -180°; C8-C9-N10-C11 160°; hydrogen bond O1-H···N23 1.81 Å | 5.06